Isomers (computed, isolated molecules, 298.15 K)

C6H9N3O (±0.2 kcal/mol):

isomer: ΔH relative to the lowest isomer listed (kcal/mol)
CN(C)/C=N/C(=O)CC#N: 0.0
CN(C)/C=N\C(=O)CC#N: 5.3

C10H9N3O3 (±0.7 kcal/mol):

O=C(c1cncc(CCO)c1)c1conn1: 39.5
CCc1cccc(OC(=O)c2nnno2)c1: 39.5
O=C(Nc1ccon1)Nc1ccccc1O: 0.0
CNc1cnc(C(=O)Oc2ccco2)cn1: 10.2

C7H16N2 (±0.4 kcal/mol):

CN(C)C1(CN)CCC1: 30.9
NC1CCCNCCC1: 10.5
NC[C@@H]1CCCCNC1: 9.3
C[C@@H]1C[C@@H](N)CCCN1: 4.5
NC[C@@H]1CCCCCN1: 6.8
C[C@@H]1CCCNCNC1: 13.3
CC(C)(N)[C@@H]1CCCN1: 0.0

C3H6NO3P (±0.18 kcal/mol):

O=[N+]([O-])[P@@H]C[C@H]1CO1: 0.7
O=[N+]([O-])[P@@H]C[C@@H]1CO1: 0.0

C9H10O3 (±0.2 kcal/mol):

C#C/C=C\C(=O)OCCC(C)=O: 2.2
C#C/C=C/C(=O)OCCC(C)=O: 0.0

C11H19N3 (±0.6 kcal/mol):

C[C@@H]1CCc2c[nH]cc2[C@H]1[C@@H](C)NN: 10.0
CNC[C@@](C)(CN)c1cccnc1C: 0.0